Heats of reaction, calculated (isolated molecules, 298.15 K, machine-learned potential, ±0.7 kcal/mol)

reaction                                                                                       ΔH (kcal/mol)  ΔG (kcal/mol)
O=C(O)CNS(=O)(=O)C[N+](=O)[O-] → CNS(=O)(=O)C[N+](=O)[O-] + carbon dioxide, O=C=O              -6.6           -18.0
O=C(O)CNS(=O)(=O)C[N+](=O)[O-] + methylamine, CN → CNC(=O)CNS(=O)(=O)C[N+](=O)[O-] + water, O  -8.0           -7.4
O=C(O)CNS(=O)(=O)C[N+](=O)[O-] + methane, C → CCNS(=O)(=O)C[N+](=O)[O-] + formic acid, O=CO    7.8            5.2
O=C(O)CNS(=O)(=O)C[N+](=O)[O-] + methane, C → acetic acid, CC(=O)O + CNS(=O)(=O)C[N+](=O)[O-]  2.5            -0.9
O=C(O)CS(=O)(=O)NCBr + hydrogen chloride, Cl → O=C(O)CS(=O)(=O)NCCl + hydrogen bromide, Br     2.0            1.8
O=C(O)CS(=O)(=O)NCBr + methane, C → acetic acid, CC(=O)O + CS(=O)(=O)NCBr                      -0.2           -3.6
O=C(O)CS(=O)(=O)NCBr + methane, C → CCS(=O)(=O)NCBr + formic acid, O=CO                        5.7            3.2
O=C(O)CS(=O)(=O)NCBr + chlorine, ClCl → O=C(O)C(Cl)S(=O)(=O)NCBr + hydrogen chloride, Cl       -18.1          -17.7